# Bond dissociation enthalpy by substituent, calculated (isolated molecules, 298.15 K, ±0.5 kcal/mol)

substituent: molecule | product | bond dissociation enthalpy (kcal/mol)
- methyl: Cc1ccc(C(=O)N=[N+]=[N-])cc1 | Cc1c[c]c(C(=O)N=[N+]=[N-])cc1 + [H] | 113.4
- hydroxy: [N-]=[N+]=NC(=O)c1ccc(O)cc1 | [N-]=[N+]=NC(=O)c1[c]cc(O)cc1 + [H] | 113.6
- acetamido: CC(=O)Nc1ccc(C(=O)N=[N+]=[N-])cc1 | CC(=O)Nc1c[c]c(C(=O)N=[N+]=[N-])cc1 + [H] | 113.5
- H: azidocarbonylbenzene ([N-]=[N+]=NC(=O)c1ccccc1) | [N-]=[N+]=NC(=O)c1[c]cccc1 + [H] | 113.6
- acetoxy: CC(=O)Oc1ccc(C(=O)N=[N+]=[N-])cc1 | CC(=O)Oc1c[c]c(C(=O)N=[N+]=[N-])cc1 + [H] | 113.7
- vinyl: C=Cc1ccc(C(=O)N=[N+]=[N-])cc1 | C=Cc1c[c]c(C(=O)N=[N+]=[N-])cc1 + [H] | 113.5
- phenyl: [N-]=[N+]=NC(=O)c1ccc(-c2ccccc2)cc1 | [N-]=[N+]=NC(=O)c1[c]cc(-c2ccccc2)cc1 + [H] | 113.5
- formyl: [N-]=[N+]=NC(=O)c1ccc(C=O)cc1 | [N-]=[N+]=NC(=O)c1[c]cc(C=O)cc1 + [H] | 113.8